**Calculated bonds broken and formed (gas phase, 298.15 K, bond dissociation enthalpies in kJ/mol, ±1.8 kJ/mol)**

[SiH3]C1=CC1 + CCl → C[SiH3] + ClC1=CC1: ΔH 15.6 kJ/mol
  broken: Si-C in [SiH3]C1=CC1 420.4, C-Cl in CCl 349.7
  formed: Si-C in C[SiH3] 371.7, C-Cl in ClC1=CC1 382.8